Conformers of CCO[C@@H]1CCCO[C@H]1COc1nnsn1 (computed, gas phase, atoms numbered as in the SMILES, hydrogens last, machine-learned potential, ±0.1 kcal/mol):

| conformer | shape | energy above the lowest (kcal/mol) |
| --- | --- | --- |
| 1 | C1-C2-O3-C4 178°; C2-O3-C4-C5 -84°; O8-C9-C10-O11 65°; C9-C10-O11-C12 -95°; C10-O11-C12-N13 164°; O3 on C4 equatorial; C10 on C9 equatorial | 0.00 |
| 2 | C1-C2-O3-C4 -179°; C2-O3-C4-C5 -80°; O8-C9-C10-O11 -71°; C9-C10-O11-C12 177°; C10-O11-C12-N13 -179°; O3 on C4 equatorial; C10 on C9 equatorial | 0.13 |
| 3 | C1-C2-O3-C4 168°; C2-O3-C4-C5 -94°; O8-C9-C10-O11 162°; C9-C10-O11-C12 71°; C10-O11-C12-N13 -174°; O3 on C4 equatorial; C10 on C9 equatorial | 0.20 |
| 4 | C1-C2-O3-C4 -176°; C2-O3-C4-C5 -75°; O8-C9-C10-O11 -63°; C9-C10-O11-C12 -81°; C10-O11-C12-N13 180°; O3 on C4 equatorial; C10 on C9 equatorial | 0.71 |
| 5 | C1-C2-O3-C4 -172°; C2-O3-C4-C5 -71°; O8-C9-C10-O11 -62°; C9-C10-O11-C12 90°; C10-O11-C12-N13 25°; O3 on C4 equatorial; C10 on C9 equatorial | 1.02 |